# Computed conformers (isolated molecules, atoms numbered as in the SMILES, hydrogens last, from a machine-learned potential, ±0.4 kJ/mol)

## O/C(=C/c1ccccc1)c1nnn[nH]1

conformer: shape, energy above the lowest (kJ/mol)
- 1: H15-O1-C2-C3 178°; C2-C3-C4-C5 -68°; O1-C2-C10-N11 -1°; hydrogen bond O1-H···N11 2.10 Å, 0.0
- 2: H15-O1-C2-C3 179°; C2-C3-C4-C5 -76°; O1-C2-C10-N11 -1°; hydrogen bond O1-H···N11 2.10 Å, 0.1
- 3: H15-O1-C2-C3 178°; C2-C3-C4-C5 120°; O1-C2-C10-N11 -3°; hydrogen bond O1-H···N11 2.09 Å, 0.1
- 4: H15-O1-C2-C3 -4°; C2-C3-C4-C5 -38°; O1-C2-C10-N11 175°, 20.6

## O/C(=C\c1ccccc1)c1nnn[nH]1

- 1: H15-O1-C2-C3 180°; C2-C3-C4-C5 1°; O1-C2-C10-N11 0°; hydrogen bond O1-H···N11 2.10 Å, 0.0
- 2: H15-O1-C2-C3 8°; C2-C3-C4-C5 -141°; O1-C2-C10-N11 -178°, 2.8
- 3: H15-O1-C2-C3 10°; C2-C3-C4-C5 39°; O1-C2-C10-N11 29°, 23.0

## O/C(=C/c1nncs1)O[C@@H]1CNc2ccccc21

- 1: H19-O1-C2-C3 5°; C2-C3-C4-N5 180°; O1-C2-O9-C10 48°; C2-O9-C10-C11 174°, 0.0
- 2: H19-O1-C2-C3 5°; C2-C3-C4-N5 -180°; O1-C2-O9-C10 48°; C2-O9-C10-C11 175°, 3.8
- 3: H19-O1-C2-C3 -162°; C2-C3-C4-N5 -24°; O1-C2-O9-C10 -77°; C2-O9-C10-C11 99°, 4.0
- 4: H19-O1-C2-C3 4°; C2-C3-C4-N5 -180°; O1-C2-O9-C10 16°; C2-O9-C10-C11 -85°, 6.6
- 5: H19-O1-C2-C3 -176°; C2-C3-C4-N5 -10°; O1-C2-O9-C10 -110°; C2-O9-C10-C11 -156°, 8.1

## O/C(=C\c1nncs1)O[C@@H]1CNc2ccccc21

- 1: H19-O1-C2-C3 0°; C2-C3-C4-N5 0°; O1-C2-O9-C10 17°; C2-O9-C10-C11 -173°; hydrogen bond O1-H···N5 1.67 Å, 0.0
- 2: H19-O1-C2-C3 0°; C2-C3-C4-N5 -1°; O1-C2-O9-C10 22°; C2-O9-C10-C11 -176°; hydrogen bond O1-H···N5 1.68 Å, 0.1
- 3: H19-O1-C2-C3 0°; C2-C3-C4-N5 0°; O1-C2-O9-C10 2°; C2-O9-C10-C11 -79°; hydrogen bond O1-H···N5 1.66 Å, 1.6

## O[C@@H](Br)Oc1cnc[nH]1

- 1: H10-O1-C2-Br3 -51°; O1-C2-O4-C5 -46°; C2-O4-C5-C6 -83°, 0.0
- 2: H10-O1-C2-Br3 -58°; O1-C2-O4-C5 163°; C2-O4-C5-C6 7°, 0.0
- 3: H10-O1-C2-Br3 -61°; O1-C2-O4-C5 77°; C2-O4-C5-C6 -27°, 3.3
- 4: H10-O1-C2-Br3 -52°; O1-C2-O4-C5 79°; C2-O4-C5-C6 126°, 4.3

14
O[C@@H](Br)Oc1cnc[nH]1 conformer 1, 0.0 kJ/mol
O -2.174 0.259 -0.277
C -1.395 1.206 -0.872
Br -1.248 2.802 0.285
O -0.121 0.763 -1.232
C 0.539 0.046 -0.280
C 1.282 0.390 0.812
N 1.777 -0.750 1.408
C 1.340 -1.750 0.683
N 0.573 -1.324 -0.357
H -1.851 0.107 0.619
H -1.871 1.547 -1.780
H 1.487 1.374 1.190
H 1.544 -2.791 0.860
H 0.118 -1.878 -1.059

14
O[C@@H](Br)Oc1cnc[nH]1 conformer 2, 0.0 kJ/mol
O -1.896 1.145 2.178
C -1.500 0.384 1.130
Br -2.880 0.393 -0.298
O -0.307 0.873 0.622
C 0.386 0.018 -0.174
C 0.157 -1.213 -0.716
N 1.273 -1.603 -1.435
C 2.130 -0.625 -1.324
N 1.639 0.397 -0.561
H -2.066 2.039 1.866
H -1.414 -0.652 1.444
H -0.726 -1.822 -0.660
H 3.111 -0.590 -1.764
H 2.093 1.255 -0.309

14
O[C@@H](Br)Oc1cnc[nH]1 conformer 3, 3.3 kJ/mol
O 1.988 1.479 -0.510
C 0.687 1.553 -0.909
Br 0.493 2.535 -2.585
O 0.114 0.302 -1.159
C -0.215 -0.372 -0.022
C 0.237 -0.378 1.266
N -0.505 -1.285 2.000
C -1.363 -1.806 1.164
N -1.234 -1.280 -0.090
H 2.491 1.015 -1.188
H 0.134 2.096 -0.149
H 1.039 0.193 1.695
H -2.092 -2.562 1.396
H -1.774 -1.489 -0.909

14
O[C@@H](Br)Oc1cnc[nH]1 conformer 4, 4.3 kJ/mol
O -1.100 1.846 -0.918
C -1.662 0.733 -0.337
Br -3.514 0.512 -0.877
O -1.014 -0.450 -0.706
C 0.143 -0.660 -0.014
C 0.557 -1.733 0.715
N 1.840 -1.512 1.169
C 2.175 -0.328 0.724
N 1.180 0.240 -0.015
H -1.248 1.794 -1.869
H -1.645 0.875 0.740
H 0.018 -2.640 0.920
H 3.110 0.171 0.906
H 1.160 1.152 -0.437

## O[C@@H]([C@H]1C[C@@H](CSC2CCCC2)C1)N1CC[C@@H]2COCCC[C@@H]21

- 1: H24-O1-C2-C3 168°; O1-C2-C3-C4 -176°; C4-C5-C6-S7 -73°; C5-C6-S7-C8 73°; C6-S7-C8-C9 176°, 0.0
- 2: H24-O1-C2-C3 30°; O1-C2-C3-C4 -66°; C4-C5-C6-S7 47°; C5-C6-S7-C8 115°; C6-S7-C8-C9 -74°, 3.3
- 3: H24-O1-C2-C3 -166°; O1-C2-C3-C4 -170°; C4-C5-C6-S7 -77°; C5-C6-S7-C8 72°; C6-S7-C8-C9 62°, 4.3
- 4: H24-O1-C2-C3 -47°; O1-C2-C3-C4 92°; C4-C5-C6-S7 -72°; C5-C6-S7-C8 74°; C6-S7-C8-C9 59°, 10.2
- 5: H24-O1-C2-C3 -75°; O1-C2-C3-C4 -45°; C4-C5-C6-S7 -70°; C5-C6-S7-C8 168°; C6-S7-C8-C9 66°, 13.4